Geometry and vibrations (calculated, gas phase, Å, at the energy minimum)

NC[C@H]1CCC[C@H](/C=N/O)O1, C7H14N2O2:

25
NC[C@H]1CCC[C@H](/C=N/O)O1
N 1.557 1.878 2.059
C 1.970 0.624 1.439
C 0.937 0.188 0.428
C 1.328 -1.068 -0.328
C 0.197 -1.490 -1.260
C -1.107 -1.614 -0.479
C -1.379 -0.366 0.349
C -1.789 0.843 -0.449
N -2.174 0.731 -1.656
O -2.552 1.979 -2.172
O -0.266 -0.032 1.169
H 0.689 1.725 2.557
H 2.241 2.178 2.739
H 2.113 -0.199 2.151
H 2.915 0.785 0.919
H 0.773 1.011 -0.280
H 1.535 -1.861 0.397
H 2.245 -0.882 -0.891
H 0.432 -2.439 -1.744
H 0.079 -0.746 -2.049
H -1.038 -2.455 0.214
H -1.946 -1.794 -1.149
H -2.183 -0.568 1.060
H -1.768 1.811 0.046
H -2.810 1.763 -3.071

Harmonic vibrations (cm^-1): 63, 86, 122, 148, 189, 214, 239, 290, 299, 352, 376, 407, 425, 471, 509, 534, 579, 741, 802, 850, 860, 882, 918, 925, 962, 971, 995, 1040, 1062, 1079, 1088, 1128, 1141, 1165, 1198, 1207, 1248, 1275, 1292, 1306, 1339, 1358, 1372, 1379, 1395, 1398, 1404, 1438, 1452, 1477, 1486, 1505, 1507, 1651, 1702, 2984, 2996, 3029, 3043, 3048, 3054, 3076, 3084, 3096, 3110, 3119, 3510, 3596, 3844
Zero-point energy: 137.1 kcal/mol
Entropy at 298.15 K (vibrations below 60 cm^-1 counted as 60): 432.2 J/(mol K)
Rotational constants (GHz): 1.517, 0.757, 0.606

NC[C@H]1CCC[C@@H](/C=N\O)O1, C7H14N2O2:

25
NC[C@H]1CCC[C@@H](/C=N\O)O1
N -0.110 -1.664 -2.849
C -1.189 -1.046 -2.088
C -0.618 -0.052 -1.106
C -1.684 0.718 -0.346
C -1.041 1.616 0.705
C -0.102 0.803 1.589
C 0.882 0.030 0.716
C 1.755 -0.879 1.520
N 2.777 -0.543 2.203
O 3.010 0.842 2.106
O 0.192 -0.803 -0.203
H -0.476 -2.360 -3.483
H 0.511 -2.141 -2.209
H -1.805 -1.759 -1.527
H -1.843 -0.511 -2.778
H 0.031 0.647 -1.650
H -2.354 0.001 0.136
H -2.275 1.307 -1.049
H -1.803 2.108 1.310
H -0.470 2.404 0.207
H -0.672 0.083 2.181
H 0.455 1.441 2.274
H 1.511 0.741 0.166
H 1.508 -1.932 1.549
H 3.809 0.948 2.626

Harmonic vibrations (cm^-1): 59, 98, 114, 137, 174, 206, 266, 276, 289, 377, 404, 425, 468, 484, 489, 555, 580, 721, 840, 854, 863, 875, 905, 917, 918, 956, 985, 1056, 1072, 1094, 1127, 1136, 1139, 1168, 1193, 1217, 1238, 1285, 1297, 1308, 1330, 1339, 1348, 1378, 1381, 1390, 1402, 1416, 1454, 1479, 1487, 1502, 1507, 1652, 1720, 2980, 2992, 3003, 3028, 3032, 3042, 3075, 3084, 3090, 3109, 3191, 3512, 3599, 3848
Zero-point energy: 137.1 kcal/mol
Entropy at 298.15 K (vibrations below 60 cm^-1 counted as 60): 432.0 J/(mol K)
Rotational constants (GHz): 1.773, 0.681, 0.531

ClC[C@H]1CCN1, C4H8ClN:

14
ClC[C@H]1CCN1
Cl -1.852 -0.840 2.203
C -1.664 -0.202 0.544
C -0.268 0.329 0.353
C 0.889 -0.679 0.242
C 1.359 0.158 -0.962
N 0.000 0.750 -1.041
H -2.411 0.576 0.411
H -1.860 -1.017 -0.147
H -0.058 1.103 1.097
H 0.533 -1.664 -0.051
H 1.560 -0.767 1.090
H 2.131 0.877 -0.681
H 1.668 -0.372 -1.860
H -0.026 1.748 -1.199

Harmonic vibrations (cm^-1): 89, 132, 206, 367, 417, 647, 758, 788, 830, 899, 952, 966, 1025, 1033, 1088, 1127, 1160, 1216, 1220, 1262, 1268, 1289, 1350, 1382, 1403, 1488, 1497, 1531, 3024, 3031, 3086, 3089, 3105, 3156, 3160, 3536
Zero-point energy: 75.2 kcal/mol
Entropy at 298.15 K (vibrations below 60 cm^-1 counted as 60): 334.3 J/(mol K)
Rotational constants (GHz): 8.278, 1.494, 1.340

C[C@H](Cl)CC(F)(F)F, C4H6ClF3:

14
C[C@H](Cl)CC(F)(F)F
C -1.406 -0.127 -0.885
C -0.360 -0.903 -0.114
Cl -1.173 -2.191 0.842
C 0.456 -0.079 0.872
C 1.343 0.955 0.228
F 2.174 1.488 1.129
F 2.096 0.429 -0.748
F 0.654 1.968 -0.313
H -2.010 -0.807 -1.480
H -0.927 0.589 -1.551
H -2.059 0.413 -0.203
H 0.304 -1.432 -0.792
H -0.201 0.435 1.572
H 1.110 -0.737 1.442

Harmonic vibrations (cm^-1): 37, 104, 160, 244, 264, 304, 369, 383, 442, 544, 557, 646, 740, 852, 894, 928, 1049, 1060, 1158, 1179, 1206, 1271, 1297, 1314, 1382, 1416, 1428, 1480, 1498, 1507, 3055, 3081, 3111, 3138, 3144, 3148
Zero-point energy: 63.5 kcal/mol
Entropy at 298.15 K (vibrations below 60 cm^-1 counted as 60): 380.4 J/(mol K)
Rotational constants (GHz): 3.196, 0.900, 0.818

CC(=O)O[C@H]1CCN(C#N)C(=O)C1, C8H10N2O3:

23
CC(=O)O[C@H]1CCN(C#N)C(=O)C1
C 1.157 3.106 -0.351
C 1.012 1.792 -1.055
O 1.693 1.397 -1.964
O -0.008 1.074 -0.529
C -0.247 -0.211 -1.134
C 0.744 -1.234 -0.611
C 0.700 -1.284 0.901
N -0.686 -1.418 1.387
C -0.831 -1.767 2.681
N -0.866 -2.091 3.793
C -1.830 -0.971 0.715
O -2.901 -0.950 1.266
C -1.653 -0.603 -0.739
H 1.939 3.685 -0.829
H 0.213 3.645 -0.377
H 1.408 2.932 0.693
H -0.159 -0.106 -2.213
H 1.752 -0.984 -0.933
H 0.486 -2.208 -1.030
H 1.132 -0.378 1.325
H 1.260 -2.137 1.277
H -1.953 -1.478 -1.318
H -2.363 0.191 -0.955

Harmonic vibrations (cm^-1): 38, 48, 65, 77, 106, 151, 156, 206, 239, 318, 354, 386, 438, 480, 508, 521, 586, 597, 614, 658, 685, 731, 854, 889, 930, 966, 987, 1012, 1044, 1073, 1097, 1119, 1133, 1181, 1232, 1264, 1274, 1275, 1327, 1360, 1383, 1390, 1396, 1416, 1447, 1459, 1480, 1487, 1492, 1525, 1785, 1803, 2299, 3059, 3062, 3065, 3067, 3107, 3121, 3130, 3136, 3142, 3185
Zero-point energy: 113.5 kcal/mol
Entropy at 298.15 K (vibrations below 60 cm^-1 counted as 60): 470.3 J/(mol K)
Rotational constants (GHz): 1.500, 0.486, 0.464